Calculated enthalpies of homolysis (isolated molecules, 298.15 K, some bonds left out, ±0.5 kcal/mol)

CC(=O)NC1COC(CN)C1:

bond,radicals formed,enthalpy of homolysis (kcal/mol)
N-H,CC(=O)[N]C1COC(CN)C1 + [H] (hydrogen atom),111.1
N-H,CC(=O)NC1COC(C[NH])C1 + [H] (hydrogen atom),102.8
C-H,CC(=O)NC1[CH]C(CN)OC1 + [H] (hydrogen atom),99.8
C-N,C[C]=O (acetyl radical) + [NH]C1COC(CN)C1,99.1
C-N,CC([NH])=O + NCC1C[CH]CO1,98.4
C-H,[CH2]C(=O)NC1COC(CN)C1 + [H] (hydrogen atom),98.3
C-H,CC(=O)NC1[CH]OC(CN)C1 + [H] (hydrogen atom),97.4
C-H,CC(=O)N[C]1COC(CN)C1 + [H] (hydrogen atom),97.3
C-H,CC(=O)NC1CO[C](CN)C1 + [H] (hydrogen atom),94.1
C-H,CC(=O)NC1COC([CH]N)C1 + [H] (hydrogen atom),94.0
C-N,[CH2]C1CC(NC(C)=O)CO1 + [NH2] (amino radical),91.5
C-C,[CH3] (methyl radical) + NCC1CC(N[C]=O)CO1,88.3
C-C,CC(=O)NC1C[CH]OC1 + [CH2]N,83.3

CC#CNCC(=O)O:

bond,radicals formed,enthalpy of homolysis (kcal/mol)
C-N,[C]#CC + [NH]CC(=O)O,114.9
C-O,CC#CNC[C]=O + [OH] (hydroxyl radical),109.2
C-C,[CH3] (methyl radical) + [C]#CNCC(=O)O,107.1
C-H,[CH2]C#CNCC(=O)O + [H] (hydrogen atom),88.6
C-C,[CH2]NC#CC + O=[C]O,85.3
N-H,CC#C[N]CC(=O)O + [H] (hydrogen atom),83.6
C-H,CC#CN[CH]C(=O)O + [H] (hydrogen atom),79.9
C-N,CC#C[NH] + [CH2]C(=O)O,62.8